**Computed conformers (gas phase, atoms numbered as in the SMILES, hydrogens last, ±0.1 kcal/mol)**

**CC(CC=O)CC=O**

{"conformer": "1", "shape": "C1-C2-C3-C4 -70°; C2-C3-C4-O5 -4°; C1-C2-C6-C7 169°; C2-C6-C7-O8 -1°", "delta_e_kcal_per_mol": 0.00}
{"conformer": "2", "shape": "C1-C2-C3-C4 66°; C2-C3-C4-O5 -120°; C1-C2-C6-C7 -167°; C2-C6-C7-O8 5°", "delta_e_kcal_per_mol": 0.38}
{"conformer": "3", "shape": "C1-C2-C3-C4 -169°; C2-C3-C4-O5 -108°; C1-C2-C6-C7 72°; C2-C6-C7-O8 6°", "delta_e_kcal_per_mol": 0.49}
{"conformer": "4", "shape": "C1-C2-C3-C4 65°; C2-C3-C4-O5 4°; C1-C2-C6-C7 74°; C2-C6-C7-O8 6°", "delta_e_kcal_per_mol": 0.62}
{"conformer": "5", "shape": "C1-C2-C3-C4 180°; C2-C3-C4-O5 -107°; C1-C2-C6-C7 155°; C2-C6-C7-O8 -8°", "delta_e_kcal_per_mol": 0.70}

**C[C@@H](CC=O)CCCl**

{"conformer": "1", "shape": "C1-C2-C3-C4 67°; C2-C3-C4-O5 4°; C1-C2-C6-C7 -173°; C2-C6-C7-Cl8 -57°", "delta_e_kcal_per_mol": 0.00}
{"conformer": "2", "shape": "C1-C2-C3-C4 -70°; C2-C3-C4-O5 -5°; C1-C2-C6-C7 58°; C2-C6-C7-Cl8 61°", "delta_e_kcal_per_mol": 0.03}
{"conformer": "3", "shape": "C1-C2-C3-C4 -171°; C2-C3-C4-O5 -122°; C1-C2-C6-C7 59°; C2-C6-C7-Cl8 60°", "delta_e_kcal_per_mol": 0.23}
{"conformer": "4", "shape": "C1-C2-C3-C4 -63°; C2-C3-C4-O5 124°; C1-C2-C6-C7 179°; C2-C6-C7-Cl8 -58°", "delta_e_kcal_per_mol": 0.23}
{"conformer": "5", "shape": "C1-C2-C3-C4 -167°; C2-C3-C4-O5 5°; C1-C2-C6-C7 55°; C2-C6-C7-Cl8 59°", "delta_e_kcal_per_mol": 0.30}